Distorted molecules: computed positions (nm) and forces (kJ/mol/nm, ±9); atoms in the order of the SMILES, hydrogens last

## C=C[C@@H](Br)CC

Energy above the relaxed shape: 21.1 kJ/mol

15
positions, forces
C 0.1408 -0.1662 0.0668 -1321 -147 -1357
C 0.0558 -0.1234 -0.0291 -328 -1711 1298
C 0.0487 0.0130 -0.0785 121 1254 -527
Br 0.0879 0.0054 -0.2734 -178 49 37
C -0.0853 0.0880 -0.0554 1580 440 -474
C -0.1103 0.1094 0.0944 -1386 -64 -1790
H 0.2153 -0.1031 0.1029 1098 947 602
H 0.1376 -0.2662 0.1054 -91 -256 10
H -0.0220 -0.1942 -0.0623 363 455 -55
H 0.1336 0.0723 -0.0429 -250 -93 128
H -0.1621 0.0317 -0.1036 -685 -510 -88
H -0.0797 0.1832 -0.1143 8 -587 740
H -0.1183 0.0149 0.1440 -96 -431 383
H -0.0337 0.1668 0.1372 987 767 646
H -0.2052 0.1637 0.0993 179 -114 448

## C=C(/C=C\O)c1ccc(C#N)cc1

Energy above the relaxed shape: 48.6 kJ/mol

22
positions, forces
C 0.2265 0.0374 -0.0804 4744 -1082 1020
C 0.0990 0.0463 -0.0846 -4682 1261 -1770
C 0.0298 0.0996 -0.2102 -502 394 2370
C 0.0541 0.0599 -0.3327 1133 -931 -1180
O 0.1496 -0.0307 -0.3706 700 -586 1753
C 0.0076 0.0129 0.0269 395 -528 135
C 0.0525 0.0258 0.1586 702 504 -6
C -0.0267 -0.0103 0.2648 -792 -134 529
C -0.1557 -0.0614 0.2452 119 -116 -1731
C -0.2410 -0.1017 0.3516 2712 1287 -3059
N -0.3060 -0.1247 0.4400 -2728 -1123 3552
C -0.2015 -0.0757 0.1121 -38 -157 -81
C -0.1197 -0.0401 0.0042 -132 88 215
H 0.2930 0.0722 -0.1601 -380 -93 243
H 0.2776 -0.0123 0.0058 -433 619 -729
H -0.0541 0.1690 -0.1978 407 -253 87
H 0.0007 0.0980 -0.4179 -108 15 -133
H 0.1959 -0.0669 -0.2867 -1189 903 -1856
H 0.1514 0.0698 0.1794 -591 -284 -210
H 0.0054 0.0048 0.3657 305 2 340
H -0.3006 -0.1178 0.0921 411 191 187
H -0.1527 -0.0538 -0.0987 -53 22 325

## O=C(O)C/C=C\[SiH3]

Energy above the relaxed shape: 137.5 kJ/mol

15
positions, forces
O 0.1548 -0.2611 -0.0209 -27 7114 5017
C 0.1529 -0.1419 0.0603 335 -5892 -3448
O 0.2056 -0.1372 0.1843 -393 -532 -1296
C 0.0967 -0.0081 0.0201 38 -504 -297
C 0.0144 -0.0158 -0.1045 -42 8 -126
C -0.1039 0.0438 -0.1243 7 12 60
Si -0.2027 0.1483 -0.0067 -28 3 -30
H 0.2417 -0.2252 0.2017 23 -89 0
H 0.1831 0.0573 0.0043 37 -40 3
H 0.0419 0.0337 0.1042 1 -66 61
H 0.0582 -0.0753 -0.1839 17 -8 36
H -0.1484 0.0287 -0.2223 13 -2 4
H -0.1493 0.1426 0.1308 12 -1 6
H -0.2022 0.2891 -0.0512 3 -3 7
H -0.3425 0.1010 -0.0054 6 1 4